Computed positions (bohr), relaxed molecules. Atoms in the order of the SMILES, hydrogens last

Positions:
C1 -0.344 5.447 0.188
C2 2.095 6.184 0.595
S3 4.205 3.962 -0.444
C4 1.823 1.999 -1.470
C5 2.362 -0.504 -2.642
S6 3.524 -2.856 -0.413
C7 0.866 -3.012 1.717
C8 -1.385 -4.326 0.612
C9 -3.956 -3.600 1.327
O10 -2.926 -2.860 -1.063
C11 -0.498 3.036 -0.993
H12 -1.960 6.574 0.710
H13 2.761 7.907 1.447
H14 3.852 -0.372 -4.058
H15 0.661 -1.211 -3.553
H16 0.360 -1.105 2.315
H17 1.543 -4.054 3.361
H18 -1.065 -6.243 -0.043
H19 -4.217 -2.064 2.655
H20 -5.464 -4.975 1.225
H21 -2.234 2.077 -1.475

Bonds of each atom but hydrogen, with their lengths:
C1: C2 2.580, C11 2.689, H12 2.038
C2: C1 2.580, S3 3.236, H13 2.034
S3: C2 3.236, C4 3.253
C4: S3 3.253, C5 2.816, C11 2.586
C5: C4 2.816, S6 3.442, H14 2.060, H15 2.055
S6: C5 3.442, C7 3.410
C7: S6 3.410, C8 2.831, H16 2.062, H17 2.061
C8: C7 2.831, C9 2.766, O10 2.707, H18 2.051
C9: C8 2.766, O10 2.706, H19 2.047, H20 2.043
O10: C8 2.707, C9 2.706
C11: C1 2.689, C4 2.586, H21 2.041

Aromatic bonds: C1:C2, C1:C11, C2:S3, S3:C4, C4:C11

SMILES: c1csc(CSC[C@H]2CO2)c1


Positions:
C1 -1.310 -2.000 -9.600
O2 -0.293 -2.937 -7.271
C3 -1.307 -1.905 -5.220
O4 -2.943 -0.322 -5.227
C5 -0.160 -2.934 -2.836
O6 1.577 -4.711 -3.135
C7 -0.925 -2.015 -0.573
C8 0.181 -2.975 1.746
O9 1.811 -4.646 1.724
C10 -0.678 -1.826 4.216
C11 0.122 0.908 4.352
C12 -1.614 2.858 4.030
C13 -0.833 5.368 4.082
C14 1.701 5.948 4.457
C15 3.450 4.010 4.781
C16 2.663 1.505 4.726
H17 -0.291 -2.988 -11.074
H18 -3.322 -2.398 -9.705
H19 -1.013 0.028 -9.737
H20 2.125 -5.159 -1.406
H21 -2.335 -0.546 -0.538
H22 -2.732 -1.962 4.336
H23 0.157 -2.924 5.739
H24 -3.591 2.414 3.744
H25 -2.201 6.865 3.835
H26 2.312 7.895 4.500
H27 5.421 4.451 5.077
H28 4.025 -0.003 4.969

Bonds of each atom but hydrogen, with their lengths:
C1: O2 2.709, H17 2.046, H18 2.054, H19 2.054
O2: C1 2.709, C3 2.510
C3: O2 2.510, O4 2.276, C5 2.839
O4: C3 2.276
C5: C3 2.839, O6 2.503, C7 2.559
O6: C5 2.503, H20 1.868
C7: C5 2.559, C8 2.743, H21 2.036
C8: C7 2.743, O9 2.334, C10 2.856
O9: C8 2.334
C10: C8 2.856, C11 2.852, H22 2.062, H23 2.055
C11: C10 2.852, C12 2.631, C16 2.637
C12: C11 2.631, C13 2.629, H24 2.046
C13: C12 2.629, C14 2.626, H25 2.043
C14: C13 2.626, C15 2.631, H26 2.041
C15: C14 2.631, C16 2.626, H27 2.041
C16: C11 2.637, C15 2.626, H28 2.046

Double bonds: C3=O4, C5=C7, C8=O9
Aromatic bonds: C11:C12, C11:C16, C12:C13, C13:C14, C14:C15, C15:C16

C5=C7 Z: O6 and C8 on the same side

SMILES: COC(=O)/C(O)=C/C(=O)Cc1ccccc1


Positions:
C1 0.665 -1.579 5.356
C2 0.152 -1.797 2.572
O3 -1.573 -3.098 1.739
N4 1.666 -0.421 1.034
C5 1.498 -0.590 -1.706
C6 4.083 -0.845 -2.704
N7 6.130 -0.968 -3.457
C8 0.146 1.648 -2.931
B9 -2.796 1.920 -2.399
O10 -3.887 4.032 -3.396
O11 -4.270 0.253 -1.148
H12 -0.795 -0.398 6.196
H13 0.524 -3.448 6.190
H14 2.508 -0.769 5.769
H15 3.074 0.601 1.794
H16 0.492 -2.342 -2.108
H17 1.107 3.399 -2.407
H18 0.375 1.498 -4.980
H19 -5.670 4.067 -3.065
H20 -3.428 -1.168 -0.350

Bonds of each atom but hydrogen, with their lengths:
C1: C2 2.839, H12 2.057, H13 2.051, H14 2.055
C2: C1 2.839, O3 2.316, N4 2.559
O3: C2 2.316
N4: C2 2.559, C5 2.750, H15 1.899
C5: N4 2.750, C6 2.783, C8 2.887, H16 2.060
C6: C5 2.783, N7 2.185
N7: C6 2.185
C8: C5 2.887, B9 3.002, H17 2.065, H18 2.067
B9: C8 3.002, O10 2.578, O11 2.553
O10: B9 2.578, H19 1.814
O11: B9 2.553, H20 1.834

Double bond: C2=O3
Triple bond: C6#N7

C5 [C@H]: H16, C6, C8 anticlockwise seen from N4

SMILES: CC(=O)N[C@H](C#N)CB(O)O


Positions:
C1 3.125 3.324 2.617
C2 2.395 1.167 1.537
C3 3.668 0.091 -0.754
C4 0.199 -0.310 2.611
C5 -1.991 -0.352 0.795
S6 -4.198 1.816 0.736
O7 -1.827 -2.316 -0.760
C8 -3.770 -2.587 -2.665
O9 -3.575 -0.792 -4.531
H10 4.702 4.391 1.874
H11 2.164 4.072 4.256
H12 4.348 -1.819 -0.377
H13 5.264 1.259 -1.317
H14 2.359 -0.042 -2.339
H15 0.775 -2.261 2.963
H16 -0.429 0.552 4.365
H17 -5.578 -2.527 -1.683
H18 -3.399 -4.422 -3.489
H19 -4.230 0.760 -3.832

Bonds of each atom but hydrogen, with their lengths:
C1: C2 2.520, H10 2.044, H11 2.042
C2: C1 2.520, C3 2.833, C4 2.856
C3: C2 2.833, H12 2.062, H13 2.056, H14 2.060
C4: C2 2.856, C5 2.845, H15 2.064, H16 2.053
C5: C4 2.845, S6 3.094, O7 2.510
S6: C5 3.094
O7: C5 2.510, C8 2.735
C8: O7 2.735, O9 2.597, H17 2.058, H18 2.045
O9: C8 2.597, H19 1.824

Double bonds: C1=C2, C5=S6

SMILES: C=C(C)CC(=S)OCO


Positions:
C1 -4.055 3.938 -4.135
C2 -2.535 2.345 -2.346
C3 -3.648 1.217 -0.243
C4 -2.229 -0.209 1.442
C5 0.366 -0.574 1.089
C6 1.774 -2.130 2.891
C7 4.048 -3.157 2.454
N8 5.488 -4.469 4.220
C9 1.486 0.588 -1.006
C10 0.057 2.000 -2.692
H11 -3.158 4.041 -5.983
H12 -5.951 3.174 -4.381
H13 -4.248 5.866 -3.426
H14 -5.654 1.454 0.082
H15 -3.145 -1.074 3.052
H16 0.868 -2.477 4.697
H17 4.974 -2.915 0.647
H18 4.526 -5.054 5.754
H19 6.563 -5.857 3.495
H20 3.499 0.419 -1.309
H21 0.976 2.873 -4.298

Bonds of each atom but hydrogen, with their lengths:
C1: C2 2.837, H11 2.057, H12 2.059, H13 2.063
C2: C1 2.837, C3 2.633, C10 2.638
C3: C2 2.633, C4 2.624, H14 2.046
C4: C3 2.624, C5 2.644, H15 2.044
C5: C4 2.644, C6 2.766, C9 2.645
C6: C5 2.766, C7 2.533, H16 2.050
C7: C6 2.533, N8 2.629, H17 2.045
N8: C7 2.629, H18 1.903, H19 1.899
C9: C5 2.645, C10 2.623, H20 2.043
C10: C2 2.638, C9 2.623, H21 2.046

Double bond: C6=C7
Aromatic bonds: C2:C3, C2:C10, C3:C4, C4:C5, C5:C9, C9:C10

C6=C7 E: C5 and N8 on opposite sides

SMILES: Cc1ccc(/C=C/N)cc1


Positions:
C1 6.606 4.724 6.340
C2 5.188 4.283 4.613
C3 3.547 3.648 2.491
C4 4.539 1.329 1.057
N5 2.971 0.620 -1.070
C6 2.998 2.284 -3.236
C7 0.788 -0.677 -0.555
C8 -1.321 -0.734 -1.988
C9 -3.527 -2.277 -1.399
C10 -3.551 -4.215 0.401
C11 -5.766 -5.536 0.855
N12 -7.952 -5.112 -0.343
C13 -7.920 -3.284 -2.082
C14 -5.805 -1.849 -2.666
H15 7.837 5.139 7.869
H16 1.637 3.262 3.169
H17 3.422 5.261 1.209
H18 6.445 1.706 0.379
H19 4.645 -0.270 2.348
H20 1.623 3.825 -3.072
H21 2.558 1.211 -4.936
H22 4.879 3.088 -3.435
H23 0.880 -1.763 1.179
H24 -1.461 0.441 -3.653
H25 -1.863 -4.733 1.429
H26 -5.790 -7.033 2.250
H27 -9.684 -2.947 -3.061
H28 -5.928 -0.391 -4.095

Bonds of each atom but hydrogen, with their lengths:
C1: C2 2.278, H15 2.006
C2: C1 2.278, C3 2.757
C3: C2 2.757, C4 2.901, H16 2.063, H17 2.064
C4: C3 2.901, N5 2.736, H18 2.058, H19 2.058
N5: C4 2.736, C6 2.732, C7 2.591
C6: N5 2.732, H20 2.072, H21 2.058, H22 2.055
C7: N5 2.591, C8 2.550, H23 2.048
C8: C7 2.550, C9 2.756, H24 2.043
C9: C8 2.756, C10 2.645, C14 2.642
C10: C9 2.645, C11 2.619, H25 2.043
C11: C10 2.619, N12 2.529, H26 2.046
N12: C11 2.529, C13 2.523
C13: N12 2.523, C14 2.622, H27 2.045
C14: C9 2.642, C13 2.622, H28 2.045

Double bond: C7=C8
Triple bond: C1#C2
Aromatic bonds: C9:C10, C9:C14, C10:C11, C11:N12, N12:C13, C13:C14

C7=C8 E: N5 and C9 on opposite sides

SMILES: C#CCCN(C)/C=C/c1ccncc1